Proton affinities, computed (gas phase, 298.15 K, machine-learned potential, ±0.5 kcal/mol):

NCCO[SiH2]O

ion formed,atom,proton affinity (kcal/mol)
[NH3+]CCO[SiH2]O,N,222.4

C=Cc1ccc2ccc(CN)nc2c1

ion formed,atom,proton affinity (kcal/mol)
C=Cc1ccc2ccc(CN)[nH+]c2c1,N,239.6
C=Cc1ccc2ccc(C[NH3+])nc2c1,N,230.8

N#Cc1ccc2ccoc2c1

ion formed,atom,proton affinity (kcal/mol)
[NH+]#Cc1ccc2ccoc2c1,N,197.7

C=CC(Cl)CCC1CO1

ion formed,atom,proton affinity (kcal/mol)
C=CC(Cl)CCC1C[OH+]1,O,200.1

COc1ccncc1OC(C)=O

ion formed,atom,proton affinity (kcal/mol)
COc1cc[nH+]cc1OC(C)=O,N,229.5
COc1ccncc1OC(C)=[OH+],O,200.8

COCc1cc[nH]c(=O)c1

ion formed,atom,proton affinity (kcal/mol)
C[OH+]Cc1cc[nH]c(=O)c1,O,190.3

COC(C)=NCc1ccc(Cl)cc1

ion formed,atom,proton affinity (kcal/mol)
COC(C)=[NH+]Cc1ccc(Cl)cc1,N,230.2

C=CCC=CC(=O)CN(C)C

ion formed,atom,proton affinity (kcal/mol)
C=CCC=CC(=O)C[NH+](C)C,N,234.2

FC(F)C1CCN1

ion formed,atom,proton affinity (kcal/mol)
FC(F)C1CC[NH2+]1,N,218.6

CC(=O)CCC(O)(O)O

ion formed,atom,proton affinity (kcal/mol)
CC(=[OH+])CCC(O)(O)O,O,209.6